Electron affinities of radicals (calculated, isolated molecules, 298.15 K, from a machine-learned potential, ±0.6 kcal/mol):

{"radical": "CN(C)C1=C[N]c2cc(C3CC3)ccc21", "anion": "CN(C)c1c[n-]c2cc(C3CC3)ccc12", "electron_affinity_kcal_per_mol": 43.3}
{"radical": "[NH]CC1CCC(=O)C(c2ccccc2)C1", "anion": "[NH-]CC1CCC(=O)C(c2ccccc2)C1", "electron_affinity_kcal_per_mol": 30.4}
{"radical": "NCC1C[CH]C(=O)C(c2ccccc2)C1", "anion": "NCC1C[CH-]C(=O)C(c2ccccc2)C1", "electron_affinity_kcal_per_mol": 45.1}
{"radical": "NCC1CCC(=O)[C](c2ccccc2)C1", "anion": "NCC1CCC(=O)[C-](c2ccccc2)C1", "electron_affinity_kcal_per_mol": 45.6}